# Computed bond dissociation enthalpies (gas phase, 298.15 K, ±2 kJ/mol)

## NC(=O)C1CCCCS1

| bond | radicals formed | bond dissociation enthalpy (kJ/mol) |
| --- | --- | --- |
| N-H | [NH]C(=O)C1CCCCS1 + [H] | 471.6 |
| C-N | [NH2] + O=[C]C1CCCCS1 | 419.6 |
| C-H | NC(=O)C1[CH]CCCS1 + [H] | 419.3 |
| C-H | NC(=O)C1C[CH]CCS1 + [H] | 416.6 |
| C-H | NC(=O)C1CC[CH]CS1 + [H] | 411.7 |
| C-H | NC(=O)C1CCC[CH]S1 + [H] | 399.3 |
| C-H | NC(=O)[C]1CCCCS1 + [H] | 364.3 |
| C-C | N[C]=O + [CH]1CCCCS1 | 341.6 |

## NC(=O)C1CCCCc2c(S)nnnc2C1

| bond | radicals formed | bond dissociation enthalpy (kJ/mol) |
| --- | --- | --- |
| N-H | [NH]C(=O)C1CCCCc2c(S)nnnc2C1 + [H] | 475.4 |
| C-N | [NH2] + O=[C]C1CCCCc2c(S)nnnc2C1 | 417.3 |
| C-H | NC(=O)C1CC[CH]Cc2c(S)nnnc2C1 + [H] | 412.1 |
| C-H | NC(=O)C1[CH]CCCc2c(S)nnnc2C1 + [H] | 406.6 |
| C-H | NC(=O)C1[CH]c2nnnc(S)c2CCCC1 + [H] | 403.5 |
| C-H | NC(=O)C1C[CH]CCc2c(S)nnnc2C1 + [H] | 401.7 |
| C-H | NC(=O)[C]1CCCCc2c(S)nnnc2C1 + [H] | 385.0 |
| S-H | NC(=O)C1CCCCc2c([S])nnnc2C1 + [H] | 374.1 |
| C-H | NC(=O)C1CCC[CH]c2c(S)nnnc2C1 + [H] | 369.5 |
| C-C | N[C]=O + Sc1nnnc2c1CCCC[CH]C2 | 362.0 |
| C-S | NC(=O)C1CCCCc2[c]nnnc2C1 + [SH] | 361.7 |

## NC(=O)C1CCCN1

| bond | radicals formed | bond dissociation enthalpy (kJ/mol) |
| --- | --- | --- |
| N-H | [NH]C(=O)C1CCCN1 + [H] | 480.3 |
| C-N | [NH2] + O=[C]C1CCCN1 | 421.1 |
| C-H | NC(=O)C1[CH]CCN1 + [H] | 410.1 |
| C-H | NC(=O)C1C[CH]CN1 + [H] | 409.3 |
| N-H | NC(=O)C1CCC[N]1 + [H] | 389.3 |
| C-H | NC(=O)C1CC[CH]N1 + [H] | 386.8 |
| C-C | N[C]=O + [CH]1CCCN1 | 343.7 |
| C-H | NC(=O)[C]1CCCN1 + [H] | 340.9 |

## NC(=O)C1CCCNC1S(N)(=O)=O

| bond | radicals formed | bond dissociation enthalpy (kJ/mol) |
| --- | --- | --- |
| N-H | [NH]C(=O)C1CCCNC1S(N)(=O)=O + [H] | 475.4 |
| N-H | [NH]S(=O)(=O)C1NCCCC1C(N)=O + [H] | 450.6 |
| C-H | NC(=O)C1C[CH]CNC1S(N)(=O)=O + [H] | 420.5 |
| C-N | [NH2] + NS(=O)(=O)C1NCCCC1[C]=O | 420.1 |
| C-H | NC(=O)C1[CH]CCNC1S(N)(=O)=O + [H] | 413.2 |
| N-H | NC(=O)C1CCC[N]C1S(N)(=O)=O + [H] | 403.3 |
| C-H | NC(=O)[C]1CCCNC1S(N)(=O)=O + [H] | 393.6 |
| C-H | NC(=O)C1CC[CH]NC1S(N)(=O)=O + [H] | 393.0 |
| C-C | N[C]=O + NS(=O)(=O)C1[CH]CCCN1 | 363.3 |
| C-H | NC(=O)C1CCCN[C]1S(N)(=O)=O + [H] | 363.0 |
| N-S | NC(=O)C1CCCNC1[S](=O)=O + [NH2] | 304.5 |
| C-S | NC(=O)C1[CH]NCCC1 + N[S](=O)=O | 291.6 |